# Computed deprotonation enthalpy by substituent (isolated molecules, 298.15 K, from a machine-learned potential, ±2 kJ/mol)

substituent: molecule, product, deprotonation enthalpy (kJ/mol)
- benzyl: O=C(CCO)Cc1ccccc1, O=C([CH-]CO)Cc1ccccc1, 1481
- carboxy: O=C(O)C(=O)CCO, O=C(O)C(=O)[CH-]CO, 1390
- phenoxy: O=C(CCO)Oc1ccccc1, O=C([CH-]CO)Oc1ccccc1, 1486
- H: O=CCCO, O=C[CH-]CO, 1491
- amino: NC(=O)CCO, NC(=O)[CH-]CO, 1541
- carboxymethyl: O=C(O)CC(=O)CCO, O=C(O)CC(=O)[CH-]CO, 1395
- acetoxy: CC(=O)OC(=O)CCO, CC(=O)OC(=O)[CH-]CO, 1469
- hydroxymethyl: O=C(CO)CCO, O=C([CH-]CO)CO, 1466